## Conformers (computed, gas phase, atoms numbered as in the SMILES, hydrogens last, machine-learned potential, ±0.004 eV)

### O=C(N[C@@H]1CCCNC1)N[C@@H]1CCC[C@@H]2NCO[C@H]21

| conformer | shape | relative energy (eV) |
| --- | --- | --- |
| 1 | O1-C2-N3-C4 15°; C2-N3-C4-C5 -165°; O1-C2-N10-C11 159°; C2-N10-C11-C12 -151°; N3 on C4 axial; N10 on C11 equatorial; N16 on C15 equatorial; O18 on C19 equatorial; hydrogen bond N3-H···O18 1.98 Å | 0.000 |
| 2 | O1-C2-N3-C4 8°; C2-N3-C4-C5 -166°; O1-C2-N10-C11 13°; C2-N10-C11-C12 -78°; N3 on C4 axial; N10 on C11 equatorial; N16 on C15 equatorial; O18 on C19 equatorial | 0.027 |
| 3 | O1-C2-N3-C4 8°; C2-N3-C4-C5 -166°; O1-C2-N10-C11 12°; C2-N10-C11-C12 -79°; N3 on C4 axial; N10 on C11 equatorial; N16 on C15 equatorial; O18 on C19 equatorial | 0.107 |
| 4 | O1-C2-N3-C4 10°; C2-N3-C4-C5 -163°; O1-C2-N10-C11 12°; C2-N10-C11-C12 -76° | 0.229 |
| 5 | O1-C2-N3-C4 -164°; C2-N3-C4-C5 -175°; O1-C2-N10-C11 -12°; C2-N10-C11-C12 67°; N3 on C4 axial; N10 on C11 equatorial; N16 on C15 equatorial; O18 on C19 equatorial | 0.232 |

### O=C(N[C@@H]1CCCNC1)N[C@@H]1CCC[C@H]2NCO[C@H]21

| conformer | shape | relative energy (eV) |
| --- | --- | --- |
| 1 | O1-C2-N3-C4 11°; C2-N3-C4-C5 -164°; O1-C2-N10-C11 11°; C2-N10-C11-C12 -78° | 0.000 |
| 2 | O1-C2-N3-C4 -9°; C2-N3-C4-C5 -156°; O1-C2-N10-C11 -13°; C2-N10-C11-C12 -77°; N3 on C4 equatorial; N10 on C11 axial; N16 on C15 equatorial; O18 on C19 axial | 0.007 |
| 3 | O1-C2-N3-C4 -10°; C2-N3-C4-C5 -157°; O1-C2-N10-C11 -12°; C2-N10-C11-C12 -157° | 0.091 |
| 4 | O1-C2-N3-C4 -6°; C2-N3-C4-C5 65°; O1-C2-N10-C11 -170°; C2-N10-C11-C12 -165°; N3 on C4 equatorial; N10 on C11 axial; N16 on C15 equatorial; O18 on C19 axial | 0.094 |
| 5 | O1-C2-N3-C4 -162°; C2-N3-C4-C5 -171°; O1-C2-N10-C11 -11°; C2-N10-C11-C12 -159° | 0.137 |

### O=C(N[C@@H]1CCCNC1)N[C@H]1CCC[C@@H]2NCO[C@@H]21

| conformer | shape | relative energy (eV) |
| --- | --- | --- |
| 1 | O1-C2-N3-C4 10°; C2-N3-C4-C5 -164°; O1-C2-N10-C11 158°; C2-N10-C11-C12 171°; N3 on C4 equatorial; N10 on C11 axial; N16 on C15 equatorial; O18 on C19 axial | 0.000 |
| 2 | O1-C2-N3-C4 10°; C2-N3-C4-C5 -164°; O1-C2-N10-C11 11°; C2-N10-C11-C12 76°; N3 on C4 equatorial; N10 on C11 axial; N16 on C15 equatorial; O18 on C19 axial | 0.000 |
| 3 | O1-C2-N3-C4 -12°; C2-N3-C4-C5 -74°; O1-C2-N10-C11 -11°; C2-N10-C11-C12 77° | 0.015 |
| 4 | O1-C2-N3-C4 -12°; C2-N3-C4-C5 -73°; O1-C2-N10-C11 -12°; C2-N10-C11-C12 75° | 0.034 |
| 5 | O1-C2-N3-C4 -11°; C2-N3-C4-C5 -80°; O1-C2-N10-C11 13°; C2-N10-C11-C12 85°; N3 on C4 equatorial; N10 on C11 axial; N16 on C15 equatorial; O18 on C19 axial | 0.047 |

### CC(C)[C@@H]1C(=O)N[C@@H]1c1ccccc1

| conformer | shape | relative energy (eV) |
| --- | --- | --- |
| 1 | C1-C2-C4-C5 -63°; N7-C8-C9-C10 151° | 0.000 |
| 2 | C1-C2-C4-C5 38°; N7-C8-C9-C10 -177° | 0.066 |
| 3 | C1-C2-C4-C5 177°; N7-C8-C9-C10 167° | 0.117 |